Reaction energies, calculated (isolated molecules, 298.15 K, from a machine-learned potential, ±3 kJ/mol):

reaction: type | heat of reaction (kJ/mol) | ΔG (kJ/mol)
- OCCCc1ccccc1 + chlorine, ClCl -> OCCCc1ccc(Cl)cc1 + hydrogen chloride, Cl: chlorination of the aromatic ring | -125 | -123
- OCCCc1ccccc1 + chlorine, ClCl -> OCCCc1ccccc1Cl + hydrogen chloride, Cl: chlorination of the aromatic ring | -128 | -125
- OCCCc1ccccc1 -> allylbenzene, C=CCc1ccccc1 + water, O: loss of water | 37 | -10
- OCCCc1ccccc1 -> O=CCCc1ccccc1 + hydrogen, [H][H]: loss of hydrogen from the alcohol | 70 | 32
- CN(C)c1cc(-c2ccccc2)ccn1 + nitric acid, O[N+](=O)[O-] -> CN(C)c1cc(-c2ccccc2[N+](=O)[O-])ccn1 + water, O: nitration of the aromatic ring with nitric acid | -110 | -103
- CN(C)c1cc(-c2ccccc2)ccn1 + nitric acid, O[N+](=O)[O-] -> CN(C)c1cc(-c2ccc([N+](=O)[O-])cc2)ccn1 + water, O: nitration of the aromatic ring with nitric acid | -128 | -122
- CN(C)c1cc(-c2ccccc2)ccn1 + chlorine, ClCl -> CN(C)c1cc(-c2ccccc2)c(Cl)cn1 + hydrogen chloride, Cl: chlorination of the aromatic ring | -113 | -111
- CN(C)c1cc(-c2ccccc2)ccn1 + chlorine, ClCl -> CN(C)c1cc(-c2ccccc2)cc(Cl)n1 + hydrogen chloride, Cl: chlorination of the aromatic ring | -133 | -131